Conformers, computed (isolated molecules, atoms numbered as in the SMILES, hydrogens last, ±0.4 kJ/mol):

**COC(=O)c1ccc(C(=O)N[C@H]2CCOCN2)c(CO)c1**

| conformer | shape | ΔE (kJ/mol) |
| --- | --- | --- |
| 1 | C1-O2-C3-O4 0°; O2-C3-C5-C6 -179°; C7-C8-C9-O10 138°; C8-C9-N11-C12 172°; C9-N11-C12-C13 73°; N11 on C12 equatorial; hydrogen bond O20-H···O10 1.93 Å | 0.0 |
| 2 | C1-O2-C3-O4 -1°; O2-C3-C5-C6 3°; C7-C8-C9-O10 -139°; C8-C9-N11-C12 -180°; C9-N11-C12-C13 175°; N11 on C12 axial; hydrogen bond O20-H···O10 1.93 Å | 5.0 |
| 3 | C1-O2-C3-O4 0°; O2-C3-C5-C6 2°; C7-C8-C9-O10 -137°; C8-C9-N11-C12 179°; C9-N11-C12-C13 81°; N11 on C12 axial; hydrogen bond O20-H···O10 1.93 Å | 14.0 |
| 4 | C1-O2-C3-O4 0°; O2-C3-C5-C6 180°; C7-C8-C9-O10 38°; C8-C9-N11-C12 176°; C9-N11-C12-C13 83°; N11 on C12 axial; hydrogen bond N11-H···O20 1.99 Å | 19.9 |
| 5 | C1-O2-C3-O4 -1°; O2-C3-C5-C6 0°; C7-C8-C9-O10 -140°; C8-C9-N11-C12 -176°; C9-N11-C12-C13 89°; N11 on C12 equatorial | 22.7 |

**COC(=O)c1ccc(C(=O)Nc2cnccn2)cc1O**

| conformer | shape | ΔE (kJ/mol) |
| --- | --- | --- |
| 1 | C1-O2-C3-O4 0°; O2-C3-C5-C6 -1°; C7-C8-C9-O10 -25°; C8-C9-N11-C12 -180°; C9-N11-C12-C13 -6°; hydrogen bond O20-H···O4 1.74 Å | 0.0 |
| 2 | C1-O2-C3-O4 0°; O2-C3-C5-C6 1°; C7-C8-C9-O10 -152°; C8-C9-N11-C12 180°; C9-N11-C12-C13 9°; hydrogen bond O20-H···O4 1.75 Å | 1.4 |
| 3 | C1-O2-C3-O4 0°; O2-C3-C5-C6 -178°; C7-C8-C9-O10 26°; C8-C9-N11-C12 -180°; C9-N11-C12-C13 6° | 14.8 |
| 4 | C1-O2-C3-O4 0°; O2-C3-C5-C6 -180°; C7-C8-C9-O10 -155°; C8-C9-N11-C12 179°; C9-N11-C12-C13 7° | 15.1 |

**COC(=O)c1ccc(C(=O)c2cccc3c2CCO3)cc1**

| conformer | shape | ΔE (kJ/mol) |
| --- | --- | --- |
| 1 | C1-O2-C3-O4 0°; O2-C3-C5-C6 -1°; C7-C8-C9-O10 -29°; C8-C9-C11-C12 -31° | 0.0 |
| 2 | C1-O2-C3-O4 0°; O2-C3-C5-C6 178°; C7-C8-C9-O10 -30°; C8-C9-C11-C12 -31° | 0.3 |
| 3 | C1-O2-C3-O4 0°; O2-C3-C5-C6 -180°; C7-C8-C9-O10 28°; C8-C9-C11-C12 32° | 2.0 |

**COC(=O)c1ccc([C@H](C)c2cccn2C(=O)OC)cc1**

| conformer | shape | ΔE (kJ/mol) |
| --- | --- | --- |
| 1 | C1-O2-C3-O4 0°; O2-C3-C5-C6 179°; C7-C8-C9-C10 84°; C8-C9-C11-C12 111°; C14-N15-C16-O17 169° | 0.0 |
| 2 | C1-O2-C3-O4 0°; O2-C3-C5-C6 179°; C7-C8-C9-C10 -96°; C8-C9-C11-C12 111°; C14-N15-C16-O17 169° | 0.0 |
| 3 | C1-O2-C3-O4 0°; O2-C3-C5-C6 -2°; C7-C8-C9-C10 92°; C8-C9-C11-C12 113°; C14-N15-C16-O17 -9° | 1.5 |
| 4 | C1-O2-C3-O4 0°; O2-C3-C5-C6 178°; C7-C8-C9-C10 91°; C8-C9-C11-C12 113°; C14-N15-C16-O17 -9° | 2.3 |
| 5 | C1-O2-C3-O4 0°; O2-C3-C5-C6 0°; C7-C8-C9-C10 22°; C8-C9-C11-C12 23°; C14-N15-C16-O17 -178° | 6.6 |

**COC(=O)c1ccc([C@H](CN(C)C)c2cccnn2)cc1**

| conformer | shape | ΔE (kJ/mol) |
| --- | --- | --- |
| 1 | C1-O2-C3-O4 0°; O2-C3-C5-C6 179°; C7-C8-C9-C10 64°; C8-C9-C10-N11 173°; C9-C10-N11-C12 -81° | 0.0 |
| 2 | C1-O2-C3-O4 0°; O2-C3-C5-C6 1°; C7-C8-C9-C10 68°; C8-C9-C10-N11 59°; C9-C10-N11-C12 73° | 2.1 |
| 3 | C1-O2-C3-O4 0°; O2-C3-C5-C6 -179°; C7-C8-C9-C10 22°; C8-C9-C10-N11 54°; C9-C10-N11-C12 -176° | 2.3 |
| 4 | C1-O2-C3-O4 0°; O2-C3-C5-C6 -178°; C7-C8-C9-C10 -157°; C8-C9-C10-N11 53°; C9-C10-N11-C12 -176° | 2.4 |
| 5 | C1-O2-C3-O4 0°; O2-C3-C5-C6 180°; C7-C8-C9-C10 -123°; C8-C9-C10-N11 82°; C9-C10-N11-C12 161° | 5.9 |

**COC(=O)c1ccc([C@H](CO)NS(=O)(=O)c2nnno2)cc1**

| conformer | shape | ΔE (kJ/mol) |
| --- | --- | --- |
| 1 | C1-O2-C3-O4 1°; O2-C3-C5-C6 177°; C7-C8-C9-C10 67°; C8-C9-C10-O11 -72°; C9-C10-O11-H31 -177° | 0.0 |
| 2 | C1-O2-C3-O4 1°; O2-C3-C5-C6 0°; C7-C8-C9-C10 -105°; C8-C9-C10-O11 -176°; C9-C10-O11-H31 176° | 5.2 |
| 3 | C1-O2-C3-O4 0°; O2-C3-C5-C6 -180°; C7-C8-C9-C10 57°; C8-C9-C10-O11 57°; C9-C10-O11-H31 -65° | 7.6 |
| 4 | C1-O2-C3-O4 0°; O2-C3-C5-C6 179°; C7-C8-C9-C10 -115°; C8-C9-C10-O11 156°; C9-C10-O11-H31 67°; hydrogen bond O11-H···O15 1.94 Å | 8.0 |
| 5 | C1-O2-C3-O4 0°; O2-C3-C5-C6 -2°; C7-C8-C9-C10 -133°; C8-C9-C10-O11 169°; C9-C10-O11-H31 174° | 9.6 |